Deprotonation enthalpies, computed (gas phase, 298.15 K, ±0.5 kcal/mol)

COC(=O)c1csc(C(C)=O)n1:

ion formed: atom; deprotonation enthalpy (kcal/mol)
[CH2-]C(=O)c1nc(C(=O)OC)cs1: C; 351.5

COC(=O)c1csc(C(N)=O)n1:

COC(=O)c1csc(C([NH-])=O)n1: N; 350.2